Geometry, computed (isolated molecules, Å, at the energy minimum)

CC[C@@]12CCCCC[C@@H]1[C@H](C(C)C)CC2, C15H28

43
C15H28
C -1.1961 2.5890 1.2625
H 0.2674 -3.5607 0.6984
H -0.7160 0.2457 -2.6686
H -3.1418 2.2346 -1.1364
H 2.6620 -2.6257 -2.0772
C 1.1694 -0.2998 -1.7966
H -2.1785 -0.6697 -0.9771
H 1.2190 2.1068 2.6144
H 1.7925 1.0898 0.6253
H 2.6097 -1.6665 0.2002
H -4.0330 0.7934 -1.6023
H 1.3321 -3.7095 -1.6642
H 0.7455 0.5949 3.3447
H 2.8980 -3.8911 -0.8744
H -2.2828 2.6429 1.1583
C 1.7308 -2.2172 -0.1481
H 0.4969 2.5286 -0.0647
C 0.6149 1.2104 2.4522
C -0.6765 0.8004 -0.5549
C -0.5605 2.2565 -0.0863
H -1.0054 2.8972 -0.8512
H 0.8944 -2.3935 1.8602
H -2.5720 0.3585 0.3806
H -1.4614 0.7039 2.2679
C -2.1502 0.3666 -0.6275
C 1.1686 0.4342 1.2341
H 2.0779 0.2261 -1.4918
H 1.3934 -0.8305 -2.7209
C -0.0042 0.6666 -1.9556
H -1.1498 2.0421 3.3362
H -0.6020 -0.7457 0.9937
H -0.1374 -1.8076 -1.0625
H 1.8870 -3.7645 1.3652
C 2.1849 -3.1608 -1.2578
H -2.6299 1.2978 -2.5354
H 1.8398 -0.3374 1.6105
H -0.8686 3.5905 1.5532
C -3.0347 1.2228 -1.5261
C -0.8573 1.6055 2.3790
H 0.3014 1.6365 -2.3493
C 0.1045 -0.2191 0.3474
C 1.1656 -3.0258 1.0154
C 0.7023 -1.2164 -0.6704

Rotational constants (GHz): 0.846, 0.459, 0.361

CC[C@@]12CCCCC[C@H]1[C@H](C(C)C)CC2, C15H28

43
C15H28
H 1.3160 1.0408 1.7958
C -2.7090 0.1953 -0.8959
H -3.5369 2.1954 -0.7194
H -0.7224 -0.0233 2.1646
C 2.1052 -0.9524 -0.0341
H -2.2726 -1.8620 -1.4774
H 2.7941 2.4221 -0.5015
H -3.7584 -1.2095 -2.1557
H 3.2884 -0.6342 1.7406
H -2.2038 -0.7081 -2.8089
C -0.7536 -0.8641 1.4638
C 2.5650 -1.3634 1.3700
C 1.5000 -1.5659 2.4621
C -2.7307 -0.9632 -1.8876
H 3.5415 1.2953 0.6230
C 1.0532 0.1525 -0.1546
H -1.4351 1.4493 0.2314
C 0.1098 -2.0043 2.0052
C -0.3733 -0.4002 0.0687
H 2.8889 2.8200 1.2062
H 0.5902 2.1103 0.6280
H 1.7080 -1.8297 -0.5533
H 1.3813 -0.6459 3.0390
H -3.1813 -0.1515 0.0287
H 3.1233 -2.2948 1.2531
H -0.4040 2.3523 -1.6032
H -3.1465 1.7232 -2.3728
H -4.5756 1.0604 -1.5861
C -1.2979 0.6719 -0.5275
H 1.7146 1.2671 -1.9398
H -0.9459 1.0766 -2.6654
C 2.7243 2.0051 0.5021
H 2.9972 -0.6595 -0.5956
H 1.8889 -2.3029 3.1674
H 0.9398 -0.2758 -2.2538
C 1.3673 1.3533 0.7524
H 0.1872 -2.7956 1.2527
H -1.7944 -1.1977 1.4369
H -0.4282 -1.2815 -0.5833
C -0.4782 1.2691 -1.7002
C 0.9081 0.6108 -1.6147
C -3.5408 1.3613 -1.4221
H -0.4038 -2.4467 2.8611

Rotational constants (GHz): 0.904, 0.442, 0.356

CC(=O)N[C@@H]1C[C@@H]1N, C5H10N2O

18
C5H10N2O
H 0.5696 -0.1213 2.9156
H 0.9316 -2.6889 -0.4066
C -1.0738 1.3328 -0.7396
C -0.8285 1.8561 -2.1341
N 1.3253 -1.9118 0.1065
H -0.1191 1.2543 -2.6980
H -0.4540 2.8747 -2.0583
H 2.2204 -2.2109 0.4679
H 0.0154 -2.2926 1.7973
C -0.4102 -0.3128 0.9186
O -1.9022 1.8333 0.0024
H -1.4051 -0.2744 1.3323
C 0.7610 -0.2089 1.8576
H 1.6205 0.3280 1.4841
N -0.3175 0.2671 -0.3770
H -1.7773 1.8895 -2.6636
C 0.4486 -1.5152 1.1795
H 0.3952 -0.0991 -0.9849

Rotational constants (GHz): 4.269, 1.201, 1.018

CC(=O)N[C@@H]1C[C@H]1N, C5H10N2O

18
C5H10N2O
H -2.6568 1.2771 0.2019
H -0.3783 0.4535 1.7383
O 0.4702 1.7545 -0.8504
C -0.3023 -0.2232 0.8982
H -0.6294 -2.3851 0.5126
H 2.5561 1.0606 -2.2858
H -3.5573 -0.0853 0.2671
C 2.6316 0.8060 -1.2326
C 1.2491 0.8456 -0.6291
H 1.6440 -0.8689 0.4150
N 0.9295 -0.2043 0.1805
N -2.6942 0.3383 0.5778
H -1.5928 -1.7001 1.9137
H -1.4105 -0.5440 -0.9478
H 3.1170 -0.1616 -1.1245
C -1.5607 -0.4092 0.1175
H 3.2423 1.5656 -0.7477
C -1.0574 -1.5193 0.9951

Rotational constants (GHz): 4.437, 1.250, 1.037

Nc1cnoc1C(F)F, C4H4F2N2O

13
C4H4F2N2O
C -0.3816 -0.4964 0.2321
O -0.1396 -1.8290 0.2121
H -2.4465 -0.6916 0.8260
H 2.3170 -0.8126 -1.5104
H 0.0992 2.1161 -0.2326
F -1.8808 1.2154 0.6291
F -1.3260 -0.0420 2.3268
C -1.5761 -0.0602 0.9920
N 1.0145 -2.0548 -0.5088
C 0.5722 0.1712 -0.4674
C 1.4240 -0.8814 -0.9115
N 0.6864 1.5179 -0.7899
H 1.6374 1.8473 -0.7975

Rotational constants (GHz): 2.660, 1.442, 1.027

O=[N+]([O-])c1cc(O)[nH]n1, C3H3N3O3

12
C3H3N3O3
N -1.0697 -0.3417 -1.0631
H 0.8456 1.7898 -2.2671
H -1.7626 -0.5542 -1.7577
C 0.6462 0.5133 0.0127
O -0.4698 -1.6828 2.6421
O 1.2095 -0.3005 2.6203
N 0.2360 -0.8462 2.1120
C -0.0753 -0.4352 0.7591
O 0.0819 1.2119 -2.3249
N -1.1074 -0.9593 0.1322
H 1.5152 1.0694 0.3069
C -0.0496 0.5355 -1.1727

Rotational constants (GHz): 4.815, 1.094, 0.892